## Bonds broken and formed, computed (isolated molecules, 298.15 K, bond dissociation enthalpies in kJ/mol, ±2 kJ/mol)

CC(=O)Nc1ccn(C(C)C)c1 + chloromethane (CCl) → methane (C) + CC(=O)Nc1cc(Cl)n(C(C)C)c1
Broken: H-C in CC(=O)Nc1ccn(C(C)C)c1 501, C-Cl in chloromethane (CCl) 350
Formed: H-C in methane (C) 438, C-Cl in CC(=O)Nc1cc(Cl)n(C(C)C)c1 425
ΔH = 851 - 863 = -12 kJ/mol